Bond dissociation enthalpy by substituent (calculated, isolated molecules, 298.15 K, machine-learned potential, ±0.03 eV)

| substituent | molecule | product | bond dissociation enthalpy (eV) |
| --- | --- | --- | --- |
| H | O=CCC(=O)c1ccc(C(F)(F)F)cc1 | O=C[CH]C(=O)c1ccc(C(F)(F)F)cc1 + [H] | 3.912 |
| dihydroxyboryl | O=C(CC(=O)c1ccc(C(F)(F)F)cc1)B(O)O | O=C([CH]C(=O)c1ccc(C(F)(F)F)cc1)B(O)O + [H] | 4.041 |
| vinyl | C=CC(=O)CC(=O)c1ccc(C(F)(F)F)cc1 | C=CC(=O)[CH]C(=O)c1ccc(C(F)(F)F)cc1 + [H] | 4.064 |
| formyl | O=CC(=O)CC(=O)c1ccc(C(F)(F)F)cc1 | O=CC(=O)[CH]C(=O)c1ccc(C(F)(F)F)cc1 + [H] | 4.084 |
| methyl | CC(=O)CC(=O)c1ccc(C(F)(F)F)cc1 | CC(=O)[CH]C(=O)c1ccc(C(F)(F)F)cc1 + [H] | 4.115 |
| methoxy | COC(=O)CC(=O)c1ccc(C(F)(F)F)cc1 | COC(=O)[CH]C(=O)c1ccc(C(F)(F)F)cc1 + [H] | 4.134 |